**Calculated tautomeric equilibria (gas phase, 298.15 K, machine-learned potential, ±1.7 kJ/mol)**

tautomer A      tautomer B      ΔH (A to B) (kJ/mol)  ΔG (A to B) (kJ/mol)  B at equilibrium (%)
CN=C(O)OCC1CC1  CNC(=O)OCC1CC1  -81                   -82                   >99